Computed enthalpies of isomers (isolated molecules, 298.15 K, ±0.2 kcal/mol)

**C6H10BrNO**

isomer: relative enthalpy (kcal/mol)
- C=CO[C@@H](Br)/C=C/CN: 0.0
- C=CO[C@@H](Br)/C=C\CN: 1.4

**C7H13NO3S**

- C[C@@H]1CC[C@H](C=O)[C@H]1S(N)(=O)=O: 0.0
- C[C@@H]1CC[C@@H](C=O)[C@H]1S(N)(=O)=O: 2.2
- C[C@@H]1CC[C@@H](C=O)[C@@H]1S(N)(=O)=O: 2.4
- C[C@@H]1CC[C@H](C=O)[C@@H]1S(N)(=O)=O: 4.7